Conformers (computed, gas phase, atoms numbered as in the SMILES, hydrogens last, ±0.4 kJ/mol)

CS(=O)(=O)[C@@]12CCC[C@H]3NCCC[C@@H]3[C@@H]1CCCOCC2:

conformer  shape                                                         energy above the lowest (kJ/mol)
1          C1-S2-C5-C6 167°; C8 on C9 equatorial; C15 on C14 equatorial  0.0
2          C1-S2-C5-C6 60°                                               3.5
3          C1-S2-C5-C6 -73°; C8 on C9 equatorial; C15 on C14 equatorial  7.0
4          C1-S2-C5-C6 -34°                                              9.7
5          C1-S2-C5-C6 41°                                               10.0

CS(=O)(=O)[C@@]12CCCC[C@@]13[C@@H](NN)CCO[C@H]3NCC2:

conformer  shape                                                                                                                                                                                                                                                                                                                                                             energy above the lowest (kJ/mol)
1          C1-S2-C5-C6 45°; C10-C11-N12-N13 -154°; C11-N12-N13-H34 -36°; hydrogen bond N12-H···O16 2.25 Å; hydrogen bond N13-H···O4 2.21 Å                                                                                                                                                                                                                                   0.0
2          C1-S2-C5-C6 61°; C10-C11-N12-N13 -154°; C11-N12-N13-H34 -36°; S2 on C5 equatorial; C20 on C5 axial; C11 on C10 axial; C17 on C10 equatorial; S2 on C5 axial; C6 on C5 equatorial; C9 on C10 axial; C11 on C10 equatorial; O16 on C17 axial; C9 on C10 equatorial; C5 on C10 axial; N12 on C11 equatorial; N18 on C17 equatorial; hydrogen bond N12-H···O3 2.07 Å  0.6
3          C1-S2-C5-C6 137°; C10-C11-N12-N13 -154°; C11-N12-N13-H34 -42°                                                                                                                                                                                                                                                                                                     12.6
4          C1-S2-C5-C6 146°; C10-C11-N12-N13 -157°; C11-N12-N13-H34 72°                                                                                                                                                                                                                                                                                                      18.1
5          C1-S2-C5-C6 150°; C10-C11-N12-N13 -173°; C11-N12-N13-H34 59°; hydrogen bond N12-H···O16 2.18 Å                                                                                                                                                                                                                                                                    18.4

CS(=O)(=O)[C@@]12CCCC[C@@H]1[C@@H]1SCCC[C@@H]1N2:

conformer  shape             energy above the lowest (kJ/mol)
1          C1-S2-C5-C6 64°   0.0
2          C1-S2-C5-C6 59°   9.9
3          C1-S2-C5-C6 -55°  11.4
4          C1-S2-C5-C6 174°  12.6
5          C1-S2-C5-C6 -52°  13.3

CS(=O)(=O)[C@@]12CCCC[C@@H]1[C@@H]1SCCC[C@H]1N2:

conformer  shape                                             energy above the lowest (kJ/mol)
1          C1-S2-C5-C6 56°; hydrogen bond N17-H···O3 2.29 Å  0.0
2          C1-S2-C5-C6 59°                                   7.1
3          C1-S2-C5-C6 -50°                                  9.0
4          C1-S2-C5-C6 -47°                                  9.1
5          C1-S2-C5-C6 -172°                                 13.4

CS(=O)(=O)[C@@]12CCCC[C@@H]1[C@H]1SCCC[C@@H]1N2:

conformer  shape                                                                                                                   energy above the lowest (kJ/mol)
1          C1-S2-C5-C6 163°; S2 on C5 axial; N17 on C5 equatorial; C11 on C10 axial; C10 on C11 equatorial; N17 on C16 equatorial  0.0
2          C1-S2-C5-C6 67°                                                                                                         2.6
3          C1-S2-C5-C6 166°                                                                                                        5.9
4          C1-S2-C5-C6 178°                                                                                                        7.6
5          C1-S2-C5-C6 50°; S2 on C5 axial; N17 on C5 equatorial; C11 on C10 axial; C10 on C11 equatorial; N17 on C16 equatorial   8.2

CS(=O)(=O)[C@@]12CCCC[C@@H]1[C@H]1SCCC[C@H]1N2:

conformer  shape                                             energy above the lowest (kJ/mol)
1          C1-S2-C5-C6 174°                                  0.0
2          C1-S2-C5-C6 175°                                  2.8
3          C1-S2-C5-C6 54°; hydrogen bond N17-H···O3 2.24 Å  6.3
4          C1-S2-C5-C6 48°; hydrogen bond N17-H···O3 2.23 Å  9.7